Conformers of CP(C)[C@H]1O[C@@H]1NC[C@@H]1CCCCN1, computed (gas phase, atoms numbered as in the SMILES, hydrogens last, ±0.4 kJ/mol):

| conformer | shape | relative energy (kJ/mol) |
| --- | --- | --- |
| 1 | C1-P2-C4-O5 60°; O5-C6-N7-C8 -30°; C6-N7-C8-C9 87°; N7-C8-C9-C10 -177°; C8 on C9 equatorial | 0.0 |
| 2 | C1-P2-C4-O5 -62°; O5-C6-N7-C8 -28°; C6-N7-C8-C9 87°; N7-C8-C9-C10 -177°; C8 on C9 equatorial | 8.6 |
| 3 | C1-P2-C4-O5 176°; O5-C6-N7-C8 95°; C6-N7-C8-C9 -71°; N7-C8-C9-C10 -58°; C8 on C9 equatorial | 16.2 |
| 4 | C1-P2-C4-O5 -180°; O5-C6-N7-C8 176°; C6-N7-C8-C9 74°; N7-C8-C9-C10 58°; C8 on C9 equatorial | 16.8 |
| 5 | C1-P2-C4-O5 -173°; O5-C6-N7-C8 -145°; C6-N7-C8-C9 -67°; N7-C8-C9-C10 -56°; C8 on C9 equatorial | 20.4 |